**Calculated bonds broken and formed (isolated molecules, 298.15 K, bond dissociation enthalpies in kJ/mol, from a machine-learned potential, ±2 kJ/mol)**

CSC=CCC(C)(C)C + hydrogen chloride, Cl -> chloromethane, CCl + CSC=CCC(C)C; broken C-C in CSC=CCC(C)(C)C 367.7, Cl-H in hydrogen chloride, Cl 431.1; formed C-Cl in chloromethane, CCl 349.7, C-H in CSC=CCC(C)C 406.5; ΔH 798.8 - 756.2 = 42.6 kJ/mol

CSC=CCC1CC1 + hydrogen peroxide, OO -> CSC=CO + hydroxymethylcyclopropane, OCC1CC1; broken C-C in CSC=CCC1CC1 412.3, O-O in hydrogen peroxide, OO 209.5; formed C-O in CSC=CO 470.7, C-O in hydroxymethylcyclopropane, OCC1CC1 384.6; ΔH 621.8 - 855.3 = -233.5 kJ/mol